Interaction energies (calculated, isolated molecules, molecules kept rigid in the shapes that they have in contact, zero with the same shapes far apart, ±0.4 kJ/mol):

N/C=C/C=C/[SiH3] and dimethylamine (CNC), H···N:

| distance (Å) | interaction energy (kJ/mol) |
| --- | --- |
| 1.64 | -13.4 |
| 1.84 | -27.0 |
| 2.04 | -30.0 |
| 2.24 | -28.3 |
| 2.44 | -24.9 |
| 2.74 | -19.3 |
| 3.04 | -14.6 |
| 3.54 | -9.1 |
| 4.04 | -5.8 |
| 5.04 | -2.7 |
| 6.04 | -1.4 |
| 8.04 | -0.5 |

tetramethylammonium (C[N+](C)(C)C) and c1cnc[nH]1, C···N:

| distance (Å) | interaction energy (kJ/mol) |
| --- | --- |
| 2.96 | -59.5 |
| 3.16 | -69.7 |
| 3.36 | -72.3 |
| 3.56 | -70.6 |
| 3.76 | -66.7 |
| 4.06 | -59.3 |
| 4.36 | -51.8 |
| 4.86 | -41.2 |
| 5.36 | -33.1 |
| 6.36 | -22.6 |
| 7.36 | -16.3 |
| 9.36 | -9.8 |